## Computed conformers (isolated molecules, atoms numbered as in the SMILES, hydrogens last, machine-learned potential, ±0.004 eV)

### Clc1ccc([C@H]2C[C@@H]2C2CC2)cc1

| conformer | shape | relative energy (eV) |
| --- | --- | --- |
| 1 | C4-C5-C6-C7 -129°; C7-C8-C9-C10 -56° | 0.000 |
| 2 | C4-C5-C6-C7 52°; C7-C8-C9-C10 58° | 0.000 |

### C[C@](N)(Cc1ncsn1)C[C@H]1C[C@H]1N

| conformer | shape | relative energy (eV) |
| --- | --- | --- |
| 1 | C1-C2-N3-H18 -165°; C1-C2-C4-C5 -171°; C2-C4-C5-N6 -64°; C1-C2-C10-C11 -49°; C2-C10-C11-C12 -158°; hydrogen bond N3-H···N6 2.28 Å | 0.000 |
| 2 | C1-C2-N3-H18 180°; C1-C2-C4-C5 56°; C2-C4-C5-N6 -101°; C1-C2-C10-C11 -52°; C2-C10-C11-C12 -157° | 0.022 |
| 3 | C1-C2-N3-H18 71°; C1-C2-C4-C5 -170°; C2-C4-C5-N6 110°; C1-C2-C10-C11 62°; C2-C10-C11-C12 -166° | 0.035 |
| 4 | C1-C2-N3-H18 176°; C1-C2-C4-C5 51°; C2-C4-C5-N6 -100°; C1-C2-C10-C11 -180°; C2-C10-C11-C12 86° | 0.064 |
| 5 | C1-C2-N3-H18 66°; C1-C2-C4-C5 -170°; C2-C4-C5-N6 -58°; C1-C2-C10-C11 -58°; C2-C10-C11-C12 91°; hydrogen bond N3-H···N6 2.29 Å | 0.077 |

### C[C@](N)(Cc1ncsn1)C[C@H]1C[C@@H]1N

| conformer | shape | relative energy (eV) |
| --- | --- | --- |
| 1 | C1-C2-N3-H18 69°; C1-C2-C4-C5 -171°; C2-C4-C5-N6 114°; C1-C2-C10-C11 61°; C2-C10-C11-C12 -160°; hydrogen bond N3-H···N9 2.29 Å | 0.000 |
| 2 | C1-C2-N3-H18 -170°; C1-C2-C4-C5 -178°; C2-C4-C5-N6 -60°; C1-C2-C10-C11 50°; C2-C10-C11-C12 84°; hydrogen bond N3-H···N6 2.27 Å | 0.007 |
| 3 | C1-C2-N3-H18 -174°; C1-C2-C4-C5 -52°; C2-C4-C5-N6 -79°; C1-C2-C10-C11 -170°; C2-C10-C11-C12 -159° | 0.010 |
| 4 | C1-C2-N3-H18 -168°; C1-C2-C4-C5 -173°; C2-C4-C5-N6 104°; C1-C2-C10-C11 -54°; C2-C10-C11-C12 -155° | 0.011 |
| 5 | C1-C2-N3-H18 175°; C1-C2-C4-C5 53°; C2-C4-C5-N6 69°; C1-C2-C10-C11 62°; C2-C10-C11-C12 92° | 0.014 |

### C[C@](N)(Cc1ncsn1)C[C@@H]1C[C@@H]1N

| conformer | shape | relative energy (eV) |
| --- | --- | --- |
| 1 | C1-C2-N3-H18 -69°; C1-C2-C4-C5 54°; C2-C4-C5-N6 -101°; C1-C2-C10-C11 61°; C2-C10-C11-C12 167° | 0.000 |
| 2 | C1-C2-N3-H18 -54°; C1-C2-C4-C5 -172°; C2-C4-C5-N6 -66°; C1-C2-C10-C11 64°; C2-C10-C11-C12 -89° | 0.001 |
| 3 | C1-C2-N3-H18 -64°; C1-C2-C4-C5 51°; C2-C4-C5-N6 65°; C1-C2-C10-C11 -173°; C2-C10-C11-C12 160° | 0.012 |
| 4 | C1-C2-N3-H18 -62°; C1-C2-C4-C5 52°; C2-C4-C5-N6 -104°; C1-C2-C10-C11 -173°; C2-C10-C11-C12 160° | 0.017 |
| 5 | C1-C2-N3-H18 58°; C1-C2-C4-C5 175°; C2-C4-C5-N6 77°; C1-C2-C10-C11 63°; C2-C10-C11-C12 -85° | 0.057 |

### CN[C@H](O[C@H]1C[C@H](Br)CCN1)C(F)(F)F

| conformer | shape | relative energy (eV) |
| --- | --- | --- |
| 1 | C1-N2-C3-O4 50°; N2-C3-O4-C5 95°; C3-O4-C5-C6 171°; N2-C3-C12-F13 70°; O4 on C5 equatorial; Br8 on C7 axial | 0.000 |
| 2 | C1-N2-C3-O4 -150°; N2-C3-O4-C5 102°; C3-O4-C5-C6 -176°; N2-C3-C12-F13 60°; O4 on C5 equatorial; Br8 on C7 axial | 0.048 |
| 3 | C1-N2-C3-O4 -68°; N2-C3-O4-C5 140°; C3-O4-C5-C6 170°; N2-C3-C12-F13 54° | 0.049 |
| 4 | C1-N2-C3-O4 -156°; N2-C3-O4-C5 73°; C3-O4-C5-C6 96°; N2-C3-C12-F13 59°; O4 on C5 equatorial; Br8 on C7 axial | 0.059 |
| 5 | C1-N2-C3-O4 -72°; N2-C3-O4-C5 141°; C3-O4-C5-C6 166°; N2-C3-C12-F13 -60°; O4 on C5 equatorial; Br8 on C7 axial | 0.066 |

### CN[C@H](O[C@H]1C[C@@H](Br)CCN1)C(F)(F)F

| conformer | shape | relative energy (eV) |
| --- | --- | --- |
| 1 | C1-N2-C3-O4 -66°; N2-C3-O4-C5 139°; C3-O4-C5-C6 152°; N2-C3-C12-F13 -67°; O4 on C5 equatorial; Br8 on C7 equatorial | 0.000 |
| 2 | C1-N2-C3-O4 -149°; N2-C3-O4-C5 102°; C3-O4-C5-C6 -175°; N2-C3-C12-F13 -60°; O4 on C5 equatorial; Br8 on C7 equatorial | 0.026 |
| 3 | C1-N2-C3-O4 -65°; N2-C3-O4-C5 117°; C3-O4-C5-C6 82°; N2-C3-C12-F13 56°; O4 on C5 equatorial; Br8 on C7 equatorial | 0.054 |
| 4 | C1-N2-C3-O4 66°; N2-C3-O4-C5 73°; C3-O4-C5-C6 93°; N2-C3-C12-F13 -47°; O4 on C5 axial; Br8 on C7 axial | 0.062 |